**Geometry and vibrations (calculated, gas phase, Å, at the energy minimum)**

CCn1c(O)cnc1[C@@H](S)C[C@@H]1CCC[C@@H]2CCC[C@@H]2C1, C17H28N2OS

Harmonic vibrations (cm^-1): 22, 34, 35, 51, 56, 79, 82, 123, 159, 162, 179, 193, 201, 216, 242, 260, 269, 276, 292, 315, 325, 352, 372, 383, 396, 416, 446, 495, 510, 523, 548, 566, 596, 643, 664, 706, 730, 738, 741, 764, 768, 804, 845, 854, 867, 875, 894, 907, 930, 945, 953, 968, 984, 997, 1002, 1011, 1020, 1033, 1059, 1079, 1089, 1101, 1113, 1116, 1126, 1138, 1155, 1169, 1177, 1188, 1201, 1207, 1234, 1242, 1248, 1256, 1259, 1274, 1293, 1303, 1307, 1312, 1316, 1323, 1337, 1342, 1346, 1352, 1368, 1373, 1380, 1386, 1391, 1396, 1398, 1402, 1413, 1421, 1463, 1479, 1483, 1488, 1490, 1493, 1495, 1495, 1500, 1504, 1513, 1513, 1536, 1558, 1626, 2683, 2996, 3000, 3002, 3010, 3011, 3013, 3016, 3022, 3025, 3034, 3038, 3046, 3050, 3052, 3055, 3059, 3062, 3070, 3080, 3082, 3089, 3096, 3118, 3130, 3140, 3256, 3860
Zero-point energy: 271.8 kcal/mol
Entropy at 298.15 K (vibrations below 60 cm^-1 counted as 60): 629.5 J/(mol K)
Rotational constants (GHz): 0.390, 0.211, 0.160

49
C17H28N2OS
H 1.57 1.16 1.60
H 1.31 0.45 -1.31
H 0.57 3.91 -2.56
H 3.26 -0.57 1.61
C 0.35 2.88 -2.27
H -4.67 -0.11 -1.46
H 0.38 -1.45 3.91
H 2.54 -2.11 4.98
H 1.69 -0.46 3.29
H -3.63 2.07 -1.80
H 3.22 -2.47 3.38
H 2.86 -1.51 -1.39
S 3.76 -0.85 -0.66
H 0.88 3.25 -0.22
N 1.04 -2.19 -0.21
H -3.42 -0.90 -2.42
H -0.35 0.03 0.73
H -1.64 3.31 -2.93
H -2.99 0.56 0.22
N 0.95 -1.88 1.98
H -1.26 0.89 -3.20
C -0.38 0.81 -0.03
C 2.05 0.92 0.64
H -3.56 1.36 -3.41
C 2.63 -0.50 0.72
C 1.05 1.13 -0.50
H -2.61 -1.13 -0.08
C -3.21 1.25 -2.38
C -1.16 2.72 -2.14
C 0.02 -2.96 0.31
C -1.32 0.30 -1.12
H -1.51 3.15 -1.19
H 1.88 -3.43 4.01
H -0.84 -0.57 -1.56
H 2.22 2.76 -1.24
H -0.81 1.69 0.46
C -3.62 -0.07 -1.74
C -0.03 -2.78 1.66
O -0.78 -3.28 2.66
C -2.67 -0.15 -0.55
H -1.43 -3.88 2.29
C 2.30 -2.43 3.97
H 2.89 1.60 0.54
H 0.70 2.25 -3.10
C 1.30 -1.48 3.33
H -0.59 -3.60 -0.31
C 1.16 2.56 -1.02
C 1.58 -1.56 0.80
C -1.67 1.29 -2.28

CCn1c(O)cnc1[C@@H](S)C[C@H]1CCC[C@@H]2CCC[C@@H]2C1, C17H28N2OS

Harmonic vibrations (cm^-1): 19, 24, 39, 58, 70, 75, 94, 120, 138, 144, 186, 200, 207, 227, 232, 252, 266, 275, 289, 313, 317, 354, 362, 387, 409, 410, 438, 468, 513, 548, 557, 582, 622, 637, 666, 670, 711, 727, 738, 771, 777, 804, 818, 859, 866, 871, 875, 906, 933, 940, 951, 973, 979, 986, 1002, 1012, 1026, 1040, 1047, 1072, 1082, 1094, 1113, 1125, 1137, 1148, 1158, 1166, 1181, 1191, 1196, 1206, 1232, 1234, 1248, 1256, 1265, 1283, 1288, 1305, 1309, 1312, 1314, 1328, 1341, 1346, 1349, 1360, 1366, 1372, 1386, 1391, 1394, 1397, 1401, 1408, 1419, 1422, 1463, 1482, 1484, 1486, 1491, 1495, 1497, 1499, 1501, 1504, 1513, 1514, 1539, 1560, 1621, 2690, 2996, 3003, 3007, 3010, 3018, 3021, 3022, 3024, 3026, 3034, 3040, 3044, 3047, 3052, 3058, 3068, 3071, 3078, 3081, 3093, 3099, 3100, 3112, 3126, 3137, 3258, 3861
Zero-point energy: 271.9 kcal/mol
Entropy at 298.15 K (vibrations below 60 cm^-1 counted as 60): 630.4 J/(mol K)
Rotational constants (GHz): 0.412, 0.176, 0.155

49
C17H28N2OS
C 0.19 0.15 2.05
S 0.19 -3.54 0.61
H -0.72 -1.40 0.07
H -0.57 0.77 0.16
H 3.58 -0.53 1.70
C 0.21 -1.90 -0.23
O -1.61 -2.95 -4.56
C 1.45 -0.62 1.62
H -2.28 -2.93 -0.82
C -0.32 1.24 1.11
H -2.48 -0.45 -1.29
N 1.20 -2.13 -2.50
C -1.69 3.21 0.90
H 0.90 2.37 -0.27
H 1.39 -0.16 -0.50
H 3.01 1.34 0.17
H -1.97 3.04 -0.14
H 2.78 0.28 3.03
H 1.35 -2.48 -4.62
H 1.70 2.53 2.66
H -0.63 -0.56 2.20
H -0.07 4.10 1.99
C -2.34 -2.54 -1.83
H -0.16 -3.09 1.83
N -0.99 -2.48 -2.36
H -2.41 3.90 1.33
C -1.62 1.88 1.64
C -3.03 -1.18 -1.88
H 1.48 -1.53 2.21
H 3.95 1.83 1.56
C 1.92 2.53 1.58
H 0.38 0.59 3.04
H -0.01 4.48 0.27
H -1.52 2.06 2.71
C 1.41 -1.04 0.15
H -2.88 -3.27 -2.43
H 2.35 3.52 1.37
H -2.49 1.24 1.49
C 2.96 1.47 1.26
H -4.04 -1.26 -1.49
C -0.63 -2.64 -3.67
C 0.17 -2.16 -1.69
C 0.62 2.44 0.79
H 2.32 -1.59 -0.10
C -0.25 3.70 0.99
H -3.08 -0.82 -2.91
H -1.20 -3.11 -5.41
C 0.71 -2.43 -3.75
C 2.74 0.12 1.94